Heats of reaction, calculated (gas phase, 298.15 K, ±2 kJ/mol)

reaction: type | heat of reaction (kJ/mol)
- CC(O)C(C)(C)C → C=CC(C)(C)C + O: loss of water | 47
- CC(O)C(C)(C)C → CC(=O)C(C)(C)C + [H][H]: loss of hydrogen from the alcohol | 57